## Calculated isomers (isolated molecules, 298.15 K)

### C7H13OP (±0.8 kJ/mol)

isomer: enthalpy above the lowest of these (kJ/mol)
- C=C/C=C/[C@H](O)P(C)C: 0.0
- C=C/C=C\[C@H](O)P(C)C: 7.4

### C14H8N4O3 (±4 kJ/mol)

- C#Cc1ncc(OCOC(=O)c2ccccc2C#N)nn1: 0.0
- C#Cc1cc(C#CNCc2coc(O)n2)c2nonc2c1: 291.5

### C14H27NOS (±3 kJ/mol)

- CC(C)[C@H]1[C@H](S)NCC[C@@H]1O[C@@H]1CC[C@H](C)C1: 0.0
- CO[C@H]1CC[C@H]2[C@H](CCS[C@@H]2C(C)(C)C)CN1: 19.4
- OCC[C@H]1N[C@H]2CCCCC[C@H]2CCC[C@@H]1S: 20.5
- CSCC(C)(C)[C@]12NCCC[C@H]1CCO[C@@H]2C: 52.6

### C5H9NO6S (±2 kJ/mol)

- CC(=O)OCS(=O)(=O)NCC(=O)O: 0.0
- CS(=O)(=O)COC(=O)[C@H](N)C(=O)O: 13.4
- CS(=O)(=O)[C@H](O)CC(=O)C[N+](=O)[O-]: 337.1

### C5H11NO (±0.7 kJ/mol)

- C[C@H]1CO[C@@H](N)C1: 0.0
- C[C@H]1CO[C@H](N)C1: 1.8

### C14H14 (±1 kJ/mol)

- C#CC/C=C/c1cccc(C2CC2)c1: 0.0
- C#CC/C=C\c1cccc(C2CC2)c1: 4.3